Effects of one substituent, computed (isolated molecules, 298.15 K, ±0.5 kcal/mol):

Bond dissociation enthalpy:

| substituent | molecule | product | bond dissociation enthalpy (kcal/mol) |
| --- | --- | --- | --- |
| isopropenyl | C=C(C)CC(CO)c1ccc(F)cc1 | C=C(C)[CH]C(CO)c1ccc(F)cc1 + [H] | 87.0 |
| 4-aminophenyl | Nc1ccc(CC(CO)c2ccc(F)cc2)cc1 | Nc1ccc([CH]C(CO)c2ccc(F)cc2)cc1 + [H] | 87.8 |
| propynyl | CC#CCC(CO)c1ccc(F)cc1 | CC#C[CH]C(CO)c1ccc(F)cc1 + [H] | 88.4 |
| methoxy | COCC(CO)c1ccc(F)cc1 | CO[CH]C(CO)c1ccc(F)cc1 + [H] | 95.5 |
| aminomethyl | NCCC(CO)c1ccc(F)cc1 | NC[CH]C(CO)c1ccc(F)cc1 + [H] | 97.9 |
| isopropyl | CC(C)CC(CO)c1ccc(F)cc1 | CC(C)[CH]C(CO)c1ccc(F)cc1 + [H] | 98.0 |
| trifluoromethoxy | OCC(COC(F)(F)F)c1ccc(F)cc1 | OCC([CH]OC(F)(F)F)c1ccc(F)cc1 + [H] | 98.8 |
| H | CC(CO)c1ccc(F)cc1 | [CH2]C(CO)c1ccc(F)cc1 + [H] | 101.4 |

| substituent | molecule | product | bond dissociation enthalpy (kcal/mol) |
| --- | --- | --- | --- |
| ethynyl | C#CCC(C)C=O | C#C[CH]C(C)C=O + [H] | 88.6 |
| phenyl | CC(C=O)Cc1ccccc1 | CC([CH]c1ccccc1)C=O + [H] | 89.5 |
| formyl | CC(C=O)CC=O | CC([CH]C=O)C=O + [H] | 91.4 |
| dimethylamino | CC(C=O)CN(C)C | CC([CH]N(C)C)C=O + [H] | 91.9 |
| acetamido | CC(=O)NCC(C)C=O | CC(=O)N[CH]C(C)C=O + [H] | 93.6 |
| mercapto | CC(C=O)CS | CC([CH]S)C=O + [H] | 94.1 |
| methoxy | COCC(C)C=O | CO[CH]C(C)C=O + [H] | 94.4 |
| hydroxy | CC(C=O)CO | CC([CH]O)C=O + [H] | 96.2 |
| cyclopropyl | CC(C=O)CC1CC1 | CC([CH]C1CC1)C=O + [H] | 96.4 |
| nitro | CC(C=O)C[N+](=O)[O-] | CC([CH][N+](=O)[O-])C=O + [H] | 97.8 |
| tert-butyl | CC(C=O)CC(C)(C)C | CC([CH]C(C)(C)C)C=O + [H] | 98.0 |
| acetoxy | CC(=O)OCC(C)C=O | CC(=O)O[CH]C(C)C=O + [H] | 98.1 |
| chloro | CC(C=O)CCl | CC([CH]Cl)C=O + [H] | 98.1 |
| ethyl | CCCC(C)C=O | CC[CH]C(C)C=O + [H] | 98.2 |
| hydroxymethyl | CC(C=O)CCO | CC([CH]CO)C=O + [H] | 98.4 |
| benzyl | CC(C=O)CCc1ccccc1 | CC([CH]Cc1ccccc1)C=O + [H] | 98.5 |
| aminomethyl | CC(C=O)CCN | CC([CH]CN)C=O + [H] | 99.0 |
| bromo | CC(C=O)CBr | CC([CH]Br)C=O + [H] | 99.3 |
| fluoro | CC(C=O)CF | CC([CH]F)C=O + [H] | 99.6 |
| trifluoromethyl | CC(C=O)CC(F)(F)F | CC([CH]C(F)(F)F)C=O + [H] | 102.2 |

Proton affinity:

| substituent | molecule | product | proton affinity (kcal/mol) |
| --- | --- | --- | --- |
| hydroxy | O=C(NCC1CC1)OCO | O=C(NCC1CC1)[OH+]CO | 183.1 |
| mercapto | O=C(NCC1CC1)OCS | O=C(NCC1CC1)[OH+]CS | 183.1 |
| H | COC(=O)NCC1CC1 | C[OH+]C(=O)NCC1CC1 | 183.4 |
| ethynyl | C#CCOC(=O)NCC1CC1 | C#CC[OH+]C(=O)NCC1CC1 | 183.7 |
| methyl | CCOC(=O)NCC1CC1 | CC[OH+]C(=O)NCC1CC1 | 186.4 |
| ethyl | CCCOC(=O)NCC1CC1 | CCC[OH+]C(=O)NCC1CC1 | 187.4 |
| vinyl | C=CCOC(=O)NCC1CC1 | C=CC[OH+]C(=O)NCC1CC1 | 187.6 |
| methylthio | CSCOC(=O)NCC1CC1 | CSC[OH+]C(=O)NCC1CC1 | 187.7 |
| formyl | O=CCOC(=O)NCC1CC1 | O=CC[OH+]C(=O)NCC1CC1 | 188.1 |
| carboxy | O=C(O)COC(=O)NCC1CC1 | O=C(O)C[OH+]C(=O)NCC1CC1 | 188.2 |
| isopropyl | CC(C)COC(=O)NCC1CC1 | CC(C)C[OH+]C(=O)NCC1CC1 | 188.2 |
| tert-butyl | CC(C)(C)COC(=O)NCC1CC1 | CC(C)(C)C[OH+]C(=O)NCC1CC1 | 188.7 |
| cyclopropyl | O=C(NCC1CC1)OCC1CC1 | O=C(NCC1CC1)[OH+]CC1CC1 | 189.7 |
| phenyl | O=C(NCC1CC1)OCc1ccccc1 | O=C(NCC1CC1)[OH+]Cc1ccccc1 | 190.1 |
| hydroxymethyl | O=C(NCC1CC1)OCCO | O=C(NCC1CC1)[OH+]CCO | 191.1 |
| methoxycarbonyl | COC(=O)COC(=O)NCC1CC1 | COC(=O)C[OH+]C(=O)NCC1CC1 | 192.3 |
| benzyl | O=C(NCC1CC1)OCCc1ccccc1 | O=C(NCC1CC1)[OH+]CCc1ccccc1 | 192.3 |
| acetyl | CC(=O)COC(=O)NCC1CC1 | CC(=O)C[OH+]C(=O)NCC1CC1 | 194.2 |